## Conformers of CC#C[C@@H]1C(=O)N[C@H]1c1ccc(Cl)cc1 (computed, isolated molecules, atoms numbered as in the SMILES, hydrogens last, machine-learned potential, ±0.1 kcal/mol)

conformer: shape | ΔE (kcal/mol)
1: N7-C8-C9-C10 29° | 0.00
2: N7-C8-C9-C10 34° | 0.01